## Bonds broken and formed (calculated, isolated molecules, 298.15 K, bond dissociation enthalpies in kJ/mol, ±2 kJ/mol)

NC(C=O)C(=O)NCBr + O (water) → NC(C(=O)O)C(=O)NCBr + [H][H] (hydrogen); broken C-H in NC(C=O)C(=O)NCBr 392.4, O-H in O (water) 496.4; formed C-O in NC(C(=O)O)C(=O)NCBr 476.0, H-H in [H][H] (hydrogen) 435.4; ΔH 888.8 - 911.4 = -22.6 kJ/mol